Enthalpies of isomers of C11H14NP, computed (isolated molecules, 298.15 K, ±2 kJ/mol)

isomer: ΔH relative to the lowest isomer listed (kJ/mol)
C=C(/C=C/c1ccncc1)P(C)C: 0
CP(C)[C@H]1[C@@H]2[C@@H](c3ccncc3)[C@@H]21: 115